**Reaction enthalpies from bond strengths (calculated, isolated molecules, 298.15 K, bond dissociation enthalpies in kcal/mol, ±0.6 kcal/mol)**

O=Cc1cccc(S(=O)(=O)NCBr)c1 + S (hydrogen sulfide) -> O=S(=O)(NCBr)c1cccc(S)c1 + C=O (formaldehyde): ΔH 13.3 kcal/mol
  broken: C-C in O=Cc1cccc(S(=O)(=O)NCBr)c1 98.6, S-H in S (hydrogen sulfide) 90.9
  formed: C-S in O=S(=O)(NCBr)c1cccc(S)c1 88.1, C-H in C=O (formaldehyde) 88.1

O=Cc1cccc(S(=O)(=O)NCC(=O)O)c1 + BrBr (bromine) -> O=C(O)CNS(=O)(=O)c1cccc(Br)c1 + O=CBr: ΔH -6.3 kcal/mol
  broken: C-C in O=Cc1cccc(S(=O)(=O)NCC(=O)O)c1 97.3, Br-Br in BrBr (bromine) 46.0
  formed: C-Br in O=C(O)CNS(=O)(=O)c1cccc(Br)c1 81.9, C-Br in O=CBr 67.7